## Bonds broken and formed, computed (isolated molecules, 298.15 K, bond dissociation enthalpies in kcal/mol, machine-learned potential, ±0.5 kcal/mol)

CN(C=CC(F)(F)F)CCCl + methane (C) -> CC(F)(F)F + C=CN(C)CCCl; broken C-C in CN(C=CC(F)(F)F)CCCl 113.2, C-H in methane (C) 104.7; formed C-C in CC(F)(F)F 102.9, C-H in C=CN(C)CCCl 112.9; ΔH 217.9 - 215.8 = 2.1 kcal/mol

N#CCOCC=O + ammonia (N) -> N#CCOCN + formaldehyde (C=O); broken C-C in N#CCOCC=O 79.6, N-H in ammonia (N) 107.2; formed C-N in N#CCOCN 89.8, C-H in formaldehyde (C=O) 88.1; ΔH 186.8 - 177.9 = 8.9 kcal/mol